# Enthalpies of homolysis (calculated, gas phase, 298.15 K, some bonds left out, ±1.9 kJ/mol)

## C=CCCCS(C)(=O)=O

bond: radicals formed | enthalpy of homolysis (kJ/mol)
- C-H: [CH]=CCCCS(C)(=O)=O + [H] (hydrogen atom) | 465.0
- C-H: C=[C]CCCS(C)(=O)=O + [H] (hydrogen atom) | 450.0
- C-H: [CH2]S(=O)(=O)CCCC=C + [H] (hydrogen atom) | 437.7
- C-C: [CH]=C (vinyl radical) + [CH2]CCS(C)(=O)=O | 422.6
- C-H: C=CCC[CH]S(C)(=O)=O + [H] (hydrogen atom) | 420.1
- C-H: C=CC[CH]CS(C)(=O)=O + [H] (hydrogen atom) | 410.1
- C-C: [CH2]CC=C + [CH2]S(C)(=O)=O | 390.3
- C-H: C=C[CH]CCS(C)(=O)=O + [H] (hydrogen atom) | 358.3
- C-C: [CH2]C=C (allyl radical) + [CH2]CS(C)(=O)=O | 311.0
- C-S: [CH2]CCC=C + C[S](=O)=O | 304.4
- C-S: C=CCCC[S](=O)=O + [CH3] (methyl radical) | 298.2

## O=C(OCO)C(O)O

- O-H: [O]COC(=O)C(O)O + [H] (hydrogen atom) | 447.9
- O-H: [O]C(O)C(=O)OCO + [H] (hydrogen atom) | 445.3
- C-O: [CH2]OC(=O)C(O)O + [OH] (hydroxyl radical) | 418.4
- C-O: O=[C]C(O)O + [O]CO | 415.2
- C-H: O=C(O[CH]O)C(O)O + [H] (hydrogen atom) | 412.5
- C-C: O=[C]OCO + O[CH]O | 377.5
- C-O: O=C([CH]O)OCO + [OH] (hydroxyl radical) | 348.6
- C-H: O=C(OCO)[C](O)O + [H] (hydrogen atom) | 345.4

## OCC1CN1Cl

- O-H: [O]CC1CN1Cl + [H] (hydrogen atom) | 449.8
- C-H: O[CH]C1CN1Cl + [H] (hydrogen atom) | 389.2
- C-O: [OH] (hydroxyl radical) + [CH2]C1CN1Cl | 389.1
- Cl-N: OCC1C[N]1 + [Cl] (chlorine atom) | 238.8

## CC1C=N1

- C-H: C[C]1C=N1 + [H] (hydrogen atom) | 425.4
- C-H: CC1[C]=N1 + [H] (hydrogen atom) | 409.0
- C-C: [CH3] (methyl radical) + [CH]1C=N1 | 395.0

## C=Cc1cc(C#N)no1

- C-C: C=Cc1c[c]no1 + [C]#N | 556.8
- C-C: [CH]=C (vinyl radical) + N#Cc1c[c]on1 | 527.1
- C-H: C=Cc1[c]c(C#N)no1 + [H] (hydrogen atom) | 514.2
- C-H: [CH]=Cc1cc(C#N)no1 + [H] (hydrogen atom) | 472.1
- C-H: C=[C]c1cc(C#N)no1 + [H] (hydrogen atom) | 444.1

## NCC(=O)CC(=O)O

- O-H: NCC(=O)CC([O])=O + [H] (hydrogen atom) | 461.8
- C-O: NCC(=O)C[C]=O + [OH] (hydroxyl radical) | 456.8
- N-H: [NH]CC(=O)CC(=O)O + [H] (hydrogen atom) | 422.2
- C-H: NCC(=O)[CH]C(=O)O + [H] (hydrogen atom) | 385.9
- C-C: [CH2]C(=O)CN + O=[C]O | 356.8
- C-N: [NH2] (amino radical) + [CH2]C(=O)CC(=O)O | 337.8
- C-C: [CH2]N + O=[C]CC(=O)O | 328.9
- C-C: NC[C]=O + [CH2]C(=O)O | 325.8
- C-H: N[CH]C(=O)CC(=O)O + [H] (hydrogen atom) | 308.1

## O=CC=CCO

- C-H: O=C[C]=CCO + [H] (hydrogen atom) | 466.6
- C-H: O=CC=[C]CO + [H] (hydrogen atom) | 453.1
- O-H: [O]CC=CC=O + [H] (hydrogen atom) | 442.8
- C-C: [CH]=CC=O + [CH2]O | 414.0
- C-C: [CH]=O (formyl radical) + [CH]=CCO | 408.3
- C-H: O=[C]C=CCO + [H] (hydrogen atom) | 378.1
- C-O: [CH2]C=CC=O + [OH] (hydroxyl radical) | 320.1
- C-H: O=CC=C[CH]O + [H] (hydrogen atom) | 283.3

## CC(=O)OC(C)CCN

- C-H: [CH2]C(CCN)OC(C)=O + [H] (hydrogen atom) | 430.9
- C-O: C[C]=O (acetyl radical) + CC([O])CCN | 424.5
- C-H: CC(=O)OC(C)[CH]CN + [H] (hydrogen atom) | 424.1
- N-H: CC(=O)OC(C)CC[NH] + [H] (hydrogen atom) | 421.2
- C-H: C[C](CCN)OC(C)=O + [H] (hydrogen atom) | 416.8
- C-H: [CH2]C(=O)OC(C)CCN + [H] (hydrogen atom) | 412.4
- C-C: [CH3] (methyl radical) + CC(CCN)O[C]=O | 393.0
- C-H: CC(=O)OC(C)C[CH]N + [H] (hydrogen atom) | 384.9
- C-O: CC([O])=O + C[CH]CCN | 383.9
- C-C: CC(=O)O[CH]CCN + [CH3] (methyl radical) | 381.4
- C-C: C[CH]OC(C)=O + [CH2]CN | 379.7
- C-N: [CH2]CC(C)OC(C)=O + [NH2] (amino radical) | 364.4
- C-C: [CH2]C(C)OC(C)=O + [CH2]N | 354.6